# Computed tautomeric equilibria (gas phase, 298.15 K, ±1.7 kJ/mol)

tautomer A: tautomer B, ΔH (A to B) (kJ/mol), ΔG (A to B) (kJ/mol), B at equilibrium (%)
OCC1OC1=C(O)O: O=C(O)C1OC1CO, -163.7, -158.8, >99
N=C1C=NC=CC1=CO: Nc1cnccc1C=O, -76.7, -79.5, >99
N=C1C=NC=CC1C=O: Nc1cnccc1C=O, -149.8, -146.5, >99